Heats of reaction (computed, gas phase, 298.15 K, from a machine-learned potential, ±0.8 kcal/mol)

| reaction | type | ΔH (kcal/mol) | ΔG (kcal/mol) |
| --- | --- | --- | --- |
| CS(=O)(=O)c1ccc(C=[N+]=[N-])o1 + O ⇌ CS(=O)(=O)c1ccc(CO)o1 + N#N | exchange of diazo nitrogen for water | -53.5 | -53.1 |
| COC(=O)c1cocc1-c1ccccc1 + C ⇌ COC=O + Cc1cocc1-c1ccccc1 | exchange of groups with methane | 8.1 | 5.7 |
| CS(=O)(=O)c1cc(O)ccc1C(=O)Nc1nnno1 + O[N+](=O)[O-] ⇌ CS(=O)(=O)c1cc(O)cc([N+](=O)[O-])c1C(=O)Nc1nnno1 + O | nitration of the aromatic ring with nitric acid | -25.8 | -23.7 |
| O=NCCOC(F)(F)F + C ⇌ CCN=O + COC(F)(F)F | exchange of groups with methane | 2.4 | 0.2 |